Calculated enthalpies of homolysis (isolated molecules, 298.15 K, from a machine-learned potential, ±0.019 eV):

**O=C(CO)NCF**

bond	radicals formed	enthalpy of homolysis (eV)
N-H	O=C(CO)[N]CF + [H]	4.776
C-F	[CH2]NC(=O)CO + [F]	4.733
O-H	[O]CC(=O)NCF + [H]	4.579
C-N	[NH]C(=O)CO + [CH2]F	4.400
C-H	O=C(CO)N[CH]F + [H]	4.295
C-N	O=[C]CO + [NH]CF	4.229
C-O	[CH2]C(=O)NCF + [OH]	3.965
C-C	O=[C]NCF + [CH2]O	3.741
C-H	O=C([CH]O)NCF + [H]	3.660

**O=C(CO)NCS**

bond	radicals formed	enthalpy of homolysis (eV)
N-H	O=C(CO)[N]CS + [H]	4.660
O-H	[O]CC(=O)NCS + [H]	4.579
C-N	O=[C]CO + [NH]CS	4.272
C-H	O=C(CO)N[CH]S + [H]	4.010
C-O	[CH2]C(=O)NCS + [OH]	3.959
C-N	[NH]C(=O)CO + [CH2]S	3.946
S-H	O=C(CO)NC[S] + [H]	3.836
C-C	O=[C]NCS + [CH2]O	3.761
C-H	O=C([CH]O)NCS + [H]	3.660
C-S	[CH2]NC(=O)CO + [SH]	2.990

**O=C(CS)NCBr**

bond	radicals formed	enthalpy of homolysis (eV)
N-H	O=C(CS)[N]CBr + [H]	4.785
C-N	O=[C]CS + [NH]CBr	4.238
C-N	[NH]C(=O)CS + [CH2]Br	4.227
C-H	O=C(CS)N[CH]Br + [H]	4.154
S-H	O=C(C[S])NCBr + [H]	3.787
C-H	O=C([CH]S)NCBr + [H]	3.780
C-C	O=[C]NCBr + [CH2]S	3.614
C-S	[CH2]C(=O)NCBr + [SH]	3.088
C-Br	[CH2]NC(=O)CS + [Br]	2.782

**O=C(CS)NCC1CC1**

bond	radicals formed	enthalpy of homolysis (eV)
N-H	O=C(CS)[N]CC1CC1 + [H]	4.729
C-H	O=C(CS)NCC1[CH]C1 + [H]	4.726
C-H	O=C(CS)NC[C]1CC1 + [H]	4.630
C-N	O=[C]CS + [NH]CC1CC1	4.261
C-N	[NH]C(=O)CS + [CH2]C1CC1	4.136
C-C	[CH2]NC(=O)CS + [CH]1CC1	4.013
C-H	O=C(CS)N[CH]C1CC1 + [H]	3.993
S-H	O=C(C[S])NCC1CC1 + [H]	3.768
C-H	O=C([CH]S)NCC1CC1 + [H]	3.735
C-C	O=[C]NCC1CC1 + [CH2]S	3.550
C-S	[CH2]C(=O)NCC1CC1 + [SH]	3.121